**Calculated geometry and vibrations (isolated molecules, Å, at the energy minimum)**

CCc1nnc(NC(=O)[C@@H]2C[C@@H]2S(C)(=O)=O)nc1B(O)O/C=N\O, C11H16BN5O6S:

Harmonic vibrations (cm^-1): 15, 24, 26, 43, 51, 59, 66, 81, 93, 106, 111, 124, 160, 168, 189, 199, 208, 217, 249, 254, 264, 285, 312, 337, 342, 366, 368, 398, 408, 411, 427, 507, 514, 538, 566, 580, 590, 602, 633, 664, 686, 693, 696, 720, 733, 763, 773, 800, 805, 835, 853, 860, 885, 938, 948, 966, 974, 986, 993, 1006, 1055, 1058, 1075, 1085, 1102, 1107, 1113, 1132, 1142, 1161, 1174, 1204, 1262, 1298, 1306, 1309, 1340, 1342, 1353, 1354, 1370, 1388, 1402, 1422, 1428, 1444, 1461, 1462, 1463, 1472, 1493, 1501, 1509, 1522, 1571, 1581, 1728, 1770, 3052, 3052, 3061, 3086, 3130, 3135, 3150, 3167, 3176, 3184, 3201, 3235, 3250, 3602, 3759, 3846
Zero-point energy: 787 kJ/mol
Entropy at 298.15 K (vibrations below 60 cm^-1 counted as 60): 694.3 J/(mol K)
Rotational constants (GHz): 0.425, 0.121, 0.117

40
C11H16BN5O6S
C 2.196 2.441 -1.846
C 1.954 2.152 -0.374
C 0.596 1.579 -0.078
N -0.240 1.426 -1.099
N -1.433 0.867 -0.905
C -1.722 0.431 0.314
N -2.904 -0.266 0.504
C -3.522 -1.168 -0.345
O -4.491 -1.782 0.033
C -2.971 -1.316 -1.736
C -3.016 -2.661 -2.369
C -1.681 -2.038 -2.037
S -0.722 -2.705 -0.731
C 0.055 -4.102 -1.476
O -1.617 -3.175 0.287
O 0.303 -1.758 -0.394
N -0.995 0.647 1.415
C 0.182 1.237 1.229
B 0.969 1.460 2.582
O 0.437 1.000 3.731
O 2.164 2.122 2.571
C 2.865 2.328 3.713
N 3.933 3.013 3.754
O 4.268 3.517 2.494
H 1.486 3.172 -2.228
H 2.089 1.540 -2.447
H 3.203 2.831 -1.979
H 2.703 1.452 0.001
H 2.092 3.055 0.222
H -3.186 -0.373 1.466
H -3.116 -0.442 -2.353
H -3.276 -2.742 -3.413
H -3.347 -3.463 -1.725
H -1.066 -1.620 -2.821
H 0.655 -3.769 -2.318
H -0.709 -4.810 -1.783
H 0.692 -4.535 -0.708
H -0.402 0.563 3.537
H 2.501 1.888 4.628
H 5.072 4.003 2.685

CCc1nnc(NC(=O)[C@@H]2C[C@H]2S(C)(=O)=O)nc1B(O)O/C=N/O, C11H16BN5O6S:

Harmonic vibrations (cm^-1): 5, 19, 41, 47, 57, 74, 76, 83, 90, 96, 110, 118, 154, 178, 184, 199, 209, 221, 236, 253, 277, 304, 323, 327, 347, 350, 358, 374, 377, 393, 408, 424, 502, 516, 523, 556, 592, 616, 651, 666, 689, 715, 723, 749, 754, 774, 775, 790, 796, 840, 862, 912, 940, 945, 960, 970, 977, 987, 997, 1002, 1023, 1057, 1072, 1091, 1103, 1109, 1112, 1125, 1150, 1173, 1188, 1226, 1233, 1270, 1294, 1295, 1306, 1324, 1350, 1355, 1366, 1390, 1422, 1437, 1442, 1454, 1460, 1461, 1468, 1475, 1494, 1502, 1506, 1514, 1559, 1577, 1713, 1750, 3054, 3059, 3063, 3092, 3131, 3138, 3153, 3169, 3178, 3187, 3196, 3255, 3261, 3580, 3695, 3856
Zero-point energy: 786 kJ/mol
Entropy at 298.15 K (vibrations below 60 cm^-1 counted as 60): 696.6 J/(mol K)
Rotational constants (GHz): 0.272, 0.146, 0.102

40
C11H16BN5O6S
C -4.257 2.512 1.821
C -3.429 1.860 0.725
C -2.268 1.047 1.234
N -2.159 0.943 2.560
N -1.166 0.253 3.093
C -0.284 -0.315 2.270
N 0.711 -0.994 2.964
C 1.852 -1.662 2.580
O 2.641 -2.037 3.426
C 2.088 -1.886 1.131
C 3.193 -2.804 0.721
C 3.401 -1.325 0.625
S 3.299 -0.503 -0.916
C 4.796 -0.927 -1.741
O 2.213 -1.104 -1.653
O 3.289 0.908 -0.678
N -0.308 -0.266 0.940
C -1.321 0.418 0.395
B -1.337 0.426 -1.195
O -0.345 -0.039 -1.962
O -2.465 0.927 -1.796
C -2.576 0.975 -3.145
N -3.660 1.436 -3.615
O -3.599 1.416 -5.018
H -5.060 3.091 1.369
H -4.694 1.768 2.483
H -3.651 3.176 2.434
H -4.056 1.217 0.107
H -3.046 2.618 0.040
H 0.625 -0.893 3.966
H 1.251 -1.783 0.464
H 3.741 -3.299 1.508
H 3.030 -3.350 -0.196
H 4.051 -0.840 1.339
H 5.632 -0.553 -1.157
H 4.845 -2.005 -1.862
H 4.757 -0.433 -2.709
H 0.465 -0.372 -1.550
H -1.745 0.624 -3.745
H -4.453 1.776 -5.261